Calculated bonds broken and formed (gas phase, 298.15 K, bond dissociation enthalpies in kJ/mol, ±2 kJ/mol):

CC(=O)OCC=CCC#N + C (methane) → CCC=CCC#N + CC(=O)O (acetic acid); broken C-O in CC(=O)OCC=CCC#N 310, C-H in C (methane) 438; formed C-C in CCC=CCC#N 317, O-H in CC(=O)O (acetic acid) 457; ΔH 748 - 774 = -26 kJ/mol